# Torsional profiles of C=Cc1ccc(S(C)(=O)=O)s1, computed (isolated molecules, the rest relaxed at each angle, atoms numbered as in the SMILES, hydrogens last, machine-learned potential, ±0.1 kcal/mol)

C1-C2-C3-C4 angle (degrees),energy (kcal/mol)
0,1.0
30,1.2
60,2.7
90,4.0
120,2.6
150,0.7
180,0.0
210,0.7
240,2.6
270,4.0
300,2.7
330,1.2